Conformers (computed, isolated molecules, atoms numbered as in the SMILES, hydrogens last, from a machine-learned potential, ±0.1 kcal/mol):

**CO[C@H](CO[C@@H]1CCNC1)[Si@@](C)(C[Si](C)(C)C)C1CCCC1**

conformer	shape	relative energy (kcal/mol)
1	C1-O2-C3-C4 -87°; O2-C3-C4-O5 168°; C3-C4-O5-C6 174°; C4-O5-C6-C7 -73°; O2-C3-Si11-C12 63°	0.00
2	C1-O2-C3-C4 -73°; O2-C3-C4-O5 -77°; C3-C4-O5-C6 79°; C4-O5-C6-C7 -173°; O2-C3-Si11-C12 52°	0.08
3	C1-O2-C3-C4 -90°; O2-C3-C4-O5 68°; C3-C4-O5-C6 -180°; C4-O5-C6-C7 -79°; O2-C3-Si11-C12 50°	0.91
4	C1-O2-C3-C4 -69°; O2-C3-C4-O5 76°; C3-C4-O5-C6 -178°; C4-O5-C6-C7 -172°; O2-C3-Si11-C12 -172°	1.04
5	C1-O2-C3-C4 -100°; O2-C3-C4-O5 63°; C3-C4-O5-C6 -105°; C4-O5-C6-C7 -80°; O2-C3-Si11-C12 178°	1.85

**CO[C@H](COCC(=O)Nc1conn1)N(C)C**

conformer	shape	relative energy (kcal/mol)
1	C1-O2-C3-C4 -171°; O2-C3-C4-O5 56°; C3-C4-O5-C6 78°; C4-O5-C6-C7 -107°; O5-C6-C7-O8 -178°; hydrogen bond N9-H···O2 2.10 Å	0.00
2	C1-O2-C3-C4 -168°; O2-C3-C4-O5 78°; C3-C4-O5-C6 -77°; C4-O5-C6-C7 -163°; O5-C6-C7-O8 -175°	1.14
3	C1-O2-C3-C4 -97°; O2-C3-C4-O5 180°; C3-C4-O5-C6 -180°; C4-O5-C6-C7 -170°; O5-C6-C7-O8 -173°	1.72
4	C1-O2-C3-C4 -168°; O2-C3-C4-O5 71°; C3-C4-O5-C6 83°; C4-O5-C6-C7 -174°; O5-C6-C7-O8 -177°	2.57
5	C1-O2-C3-C4 -87°; O2-C3-C4-O5 -51°; C3-C4-O5-C6 90°; C4-O5-C6-C7 -179°; O5-C6-C7-O8 -177°	3.56

**CO[C@H](COc1oc(CC=O)c(NC(C)=O)c1Cl)NN**

conformer	shape	relative energy (kcal/mol)
1	C1-O2-C3-C4 -172°; O2-C3-C4-O5 171°; C3-C4-O5-C6 77°; C4-O5-C6-O7 -125°; O7-C8-C9-C10 -133°	0.00
2	C1-O2-C3-C4 -78°; O2-C3-C4-O5 -63°; C3-C4-O5-C6 73°; C4-O5-C6-O7 -114°; O7-C8-C9-C10 127°	0.17
3	C1-O2-C3-C4 -166°; O2-C3-C4-O5 -173°; C3-C4-O5-C6 -176°; C4-O5-C6-O7 0°; O7-C8-C9-C10 -134°	2.35
4	C1-O2-C3-C4 -131°; O2-C3-C4-O5 65°; C3-C4-O5-C6 -73°; C4-O5-C6-O7 -47°; O7-C8-C9-C10 -123°	2.69
5	C1-O2-C3-C4 -84°; O2-C3-C4-O5 -65°; C3-C4-O5-C6 -158°; C4-O5-C6-O7 144°; O7-C8-C9-C10 -134°	2.77